**Proton affinities, computed (gas phase, 298.15 K, ±0.5 kcal/mol)**

CC(OO)C(=O)O:

ion formed         atom  proton affinity (kcal/mol)
CC(OO)C(O)=[OH+]   O     193.7
CC(OO)C(=O)[OH2+]  O     175.7

O=C(COS(=O)(=O)O)NCc1ccccc1:

ion formed                       atom  proton affinity (kcal/mol)
O=S(=O)(O)OCC(=[OH+])NCc1ccccc1  O     207.8

C=CCSC=COC:

ion formed      atom  proton affinity (kcal/mol)
C=CC[SH+]C=COC  S     206.6
C=CCSC=C[OH+]C  O     193.8

Oc1nc(-c2ccccc2)co1:

ion formed                atom  proton affinity (kcal/mol)
Oc1[nH+]c(-c2ccccc2)co1   N     216.3
[OH2+]c1nc(-c2ccccc2)co1  O     158.8

CS(=O)(=O)C(N)C(=O)NCc1ccccc1:

ion formed                          atom  proton affinity (kcal/mol)
CS(=O)(=O)C(N)C(=[OH+])NCc1ccccc1   O     216.9
CS(=O)(=O)C([NH3+])C(=O)NCc1ccccc1  N     215.6